# Calculated bond dissociation enthalpies (isolated molecules, 298.15 K, ±0.5 kcal/mol)

## CC(=O)C(=C=O)CO

bond: radicals formed; bond dissociation enthalpy (kcal/mol)
O-H: CC(=O)C(=C=O)C[O] + [H] (hydrogen atom); 107.8
C-H: [CH2]C(=O)C(=C=O)CO + [H] (hydrogen atom); 97.1
C-C: CC(=O)[C]=C=O + [CH2]O; 95.1
C-C: C[C]=O (acetyl radical) + O=C=[C]CO; 92.6
C-H: CC(=O)C(=C=O)[CH]O + [H] (hydrogen atom); 89.1
C-O: [CH2]C(=C=O)C(C)=O + [OH] (hydroxyl radical); 87.9
C-C: [CH3] (methyl radical) + O=[C]C(=C=O)CO; 87.2

## CC(=O)CC(=C=O)Cc1ccccc1

C-H: CC(=O)CC(=C=O)Cc1[c]cccc1 + [H] (hydrogen atom); 112.9
C-H: CC(=O)CC(=C=O)Cc1cc[c]cc1 + [H] (hydrogen atom); 112.9
C-H: CC(=O)CC(=C=O)Cc1c[c]ccc1 + [H] (hydrogen atom); 112.5
C-H: [CH2]C(=O)CC(=C=O)Cc1ccccc1 + [H] (hydrogen atom); 96.3
C-C: [CH2]C(=C=O)CC(C)=O + [c]1ccccc1 (phenyl radical); 92.8
C-C: [CH2]C(C)=O + O=C=[C]Cc1ccccc1; 85.4
C-C: [CH3] (methyl radical) + O=[C]CC(=C=O)Cc1ccccc1; 84.6
C-H: CC(=O)CC(=C=O)[CH]c1ccccc1 + [H] (hydrogen atom); 82.2
C-H: CC(=O)[CH]C(=C=O)Cc1ccccc1 + [H] (hydrogen atom); 81.0
C-C: CC(=O)C[C]=C=O + [CH2]c1ccccc1 (benzyl radical); 79.4
C-C: C[C]=O (acetyl radical) + [CH2]C(=C=O)Cc1ccccc1; 73.1

## CC(=O)CC(F)=C=O

C-F: CC(=O)C[C]=C=O + [F] (fluorine atom); 100.2
C-H: [CH2]C(=O)CC(F)=C=O + [H] (hydrogen atom); 96.3
C-C: [CH2]C(C)=O + O=C=[C]F; 86.4
C-C: [CH3] (methyl radical) + O=[C]CC(F)=C=O; 85.6
C-H: CC(=O)[CH]C(F)=C=O + [H] (hydrogen atom); 81.7
C-C: C[C]=O (acetyl radical) + [CH2]C(F)=C=O; 59.7

## CC(=O)CCC=C=O

C-H: CC(=O)CC[C]=C=O + [H] (hydrogen atom); 101.7
C-H: [CH2]C(=O)CCC=C=O + [H] (hydrogen atom); 96.4
C-H: CC(=O)[CH]CC=C=O + [H] (hydrogen atom); 93.1
C-C: [CH2]CC(C)=O + [CH]=C=O; 92.6
C-H: CC(=O)C[CH]C=C=O + [H] (hydrogen atom); 89.4
C-C: [CH3] (methyl radical) + O=[C]CCC=C=O; 85.2
C-C: C[C]=O (acetyl radical) + [CH2]CC=C=O; 84.7
C-C: [CH2]C(C)=O + [CH2]C=C=O; 73.4